# Bond lengths and angles, calculated (isolated molecules, atoms numbered as in the SMILES, hydrogens last)

## C=C(/C=C\c1ccc(OC)cc1)C1CCC1

bond	length (Å)
C1=C2	1.343
C2-C3	1.472
C3=C4	1.345
C4-C5	1.471
C5:C6	1.402
C6:C7	1.382
C7:C8	1.397
C8-O9	1.359
O9-C10	1.414
C8:C11	1.391
C11:C12	1.394
C2-C13	1.499
C13-C14	1.546
C14-C15	1.544
C15-C16	1.543
C12:C5	1.391
C16-C13	1.549

angle	value (degrees)
C1-C2-C3	118.2
C1-C2-C13	120.9
C3-C2-C13	120.7
C2-C3-C4	130.3
C3-C4-C5	128.5
C4-C5-C6	120.5
C4-C5-C12	121.6
C6-C5-C12	117.8
C5-C6-C7	121.3
C6-C7-C8	120.0
C7-C8-O9	115.8
C7-C8-C11	119.7
O9-C8-C11	124.5
C8-O9-C10	116.8

## C=C(/C=C\c1ccc(OC)cc1)[C@H]1CO1

bond	length (Å)
C1=C2	1.341
C2-C3	1.467
C3=C4	1.345
C4-C5	1.472
C5:C6	1.402
C6:C7	1.382
C7:C8	1.398
C8-O9	1.358
O9-C10	1.414
C8:C11	1.391
C11:C12	1.394
C2-C13	1.491
C13-C14	1.463
C14-O15	1.426
C12:C5	1.391
O15-C13	1.429

angle	value (degrees)
C1-C2-C3	120.1
C1-C2-C13	119.9
C3-C2-C13	119.8
C2-C3-C4	129.2
C3-C4-C5	127.7
C4-C5-C6	120.6
C4-C5-C12	121.4
C6-C5-C12	117.9
C5-C6-C7	121.2
C6-C7-C8	120.1
C7-C8-O9	115.7
C7-C8-C11	119.7
O9-C8-C11	124.5
C8-O9-C10	116.9

## C=C(/C=C\c1ccc(OC)cc1)OC

bond	length (Å)
C1=C2	1.345
C2-C3	1.463
C3=C4	1.345
C4-C5	1.470
C5:C6	1.392
C6:C7	1.394
C7:C8	1.391
C8-O9	1.360
O9-C10	1.413
C8:C11	1.397
C11:C12	1.381
C2-O13	1.354
O13-C14	1.413
C12:C5	1.401

angle	value (degrees)
C1-C2-C3	121.0
C1-C2-O13	124.9
C3-C2-O13	114.1
C2-C3-C4	130.0
C3-C4-C5	130.6
C4-C5-C6	119.2
C4-C5-C12	122.9
C6-C5-C12	117.8
C5-C6-C7	121.9
C6-C7-C8	119.3
C7-C8-O9	124.5
C7-C8-C11	119.7
O9-C8-C11	115.8
C8-O9-C10	116.7

## C=C(/C=C\c1ccc(OC)cc1)OC(F)(F)F

bond	length (Å)
C1=C2	1.335
C2-C3	1.461
C3=C4	1.345
C4-C5	1.468
C5:C6	1.402
C6:C7	1.381
C7:C8	1.398
C8-O9	1.358
O9-C10	1.414
C8:C11	1.391
C11:C12	1.393
C2-O13	1.391
O13-C14	1.345
C14-F15	1.335
C14-F16	1.319
C14-F17	1.333
C12:C5	1.392

angle	value (degrees)
C1-C2-C3	123.2
C1-C2-O13	124.7
C3-C2-O13	112.0
C2-C3-C4	128.9
C3-C4-C5	129.5
C4-C5-C6	122.4
C4-C5-C12	119.6
C6-C5-C12	117.9
C5-C6-C7	121.1
C6-C7-C8	120.2
C7-C8-O9	115.7
C7-C8-C11	119.8
O9-C8-C11	124.5
C8-O9-C10	117.0

## C=C(/C=C/c1ccc(OC)cc1)P(C)C

bond	length (Å)
C1=C2	1.346
C2-C3	1.463
C3=C4	1.345
C4-C5	1.462
C5:C6	1.402
C6:C7	1.383
C7:C8	1.395
C8-O9	1.359
O9-C10	1.414
C8:C11	1.394
C11:C12	1.391
C2-P13	1.831
P13-C14	1.842
P13-C15	1.832
C12:C5	1.396

angle	value (degrees)
C1-C2-C3	119.1
C1-C2-P13	123.2
C3-C2-P13	117.7
C2-C3-C4	125.3
C3-C4-C5	126.6
C4-C5-C6	118.9
C4-C5-C12	123.6
C6-C5-C12	117.5
C5-C6-C7	121.6
C6-C7-C8	119.9
C7-C8-O9	116.0
C7-C8-C11	119.6
O9-C8-C11	124.4
C8-O9-C10	117.0